Calculated bonds broken and formed (isolated molecules, 298.15 K, bond dissociation enthalpies in kJ/mol, ±2 kJ/mol)

(4-pyridyl)cyclohexane, c1cc(C2CCCCC2)ccn1 + hydrogen peroxide, OO -> OC1CCCCC1c1ccncc1 + water, O
Broken: C-H in (4-pyridyl)cyclohexane, c1cc(C2CCCCC2)ccn1 414.3, O-O in hydrogen peroxide, OO 209.5
Formed: C-O in OC1CCCCC1c1ccncc1 404.6, H-O in water, O 496.4
ΔH = 623.8 - 901.0 = -277.2 kJ/mol

phenylcyclohexane, c1ccc(C2CCCCC2)cc1 + hydrogen peroxide, OO -> OC1CCC(c2ccccc2)CC1 + water, O
Broken: C-H in phenylcyclohexane, c1ccc(C2CCCCC2)cc1 414.4, O-O in hydrogen peroxide, OO 209.5
Formed: C-O in OC1CCC(c2ccccc2)CC1 401.6, H-O in water, O 496.4
ΔH = 623.9 - 898.0 = -274.1 kJ/mol

BrC1CCCO1 + bromine, BrBr -> hydrogen bromide, Br + BrC1CCOC1Br
Broken: H-C in BrC1CCCO1 400.1, Br-Br in bromine, BrBr 192.5
Formed: H-Br in hydrogen bromide, Br 364.7, C-Br in BrC1CCOC1Br 275.7
ΔH = 592.6 - 640.4 = -47.8 kJ/mol